Conformers (calculated, isolated molecules, atoms numbered as in the SMILES, hydrogens last, from a machine-learned potential, ±0.1 kcal/mol)

**C1C[C@@H]2[C@@H](CN1)CO[C@@H]1CO[C@H]21**

{"conformer": "1", "shape": "differs in other angles", "energy_above_the_lowest_kcal_per_mol": 0.00}
{"conformer": "2", "shape": "differs in other angles", "energy_above_the_lowest_kcal_per_mol": 0.22}
{"conformer": "3", "shape": "differs in other angles", "energy_above_the_lowest_kcal_per_mol": 5.10}

**C1C[C@@H]2[C@H](CN1)CO[C@@H]1CO[C@@H]21**

{"conformer": "1", "shape": "differs in other angles", "energy_above_the_lowest_kcal_per_mol": 0.00}
{"conformer": "2", "shape": "differs in other angles", "energy_above_the_lowest_kcal_per_mol": 0.54}
{"conformer": "3", "shape": "differs in other angles", "energy_above_the_lowest_kcal_per_mol": 0.74}

**C1C[C@@H]2[C@@H]3NCN[C@@H]3CO[C@@H]2CN1**

{"conformer": "1", "shape": "differs in other angles", "energy_above_the_lowest_kcal_per_mol": 0.00}
{"conformer": "2", "shape": "differs in other angles", "energy_above_the_lowest_kcal_per_mol": 0.19}
{"conformer": "3", "shape": "differs in other angles", "energy_above_the_lowest_kcal_per_mol": 0.40}
{"conformer": "4", "shape": "hydrogen bond N5-H···N13 2.09 Å", "energy_above_the_lowest_kcal_per_mol": 3.96}
{"conformer": "5", "shape": "differs in other angles", "energy_above_the_lowest_kcal_per_mol": 4.21}

**C1C[C@@H]2[C@H]3NCN[C@@H]3CO[C@@H]2CN1**

{"conformer": "1", "shape": "differs in other angles", "energy_above_the_lowest_kcal_per_mol": 0.00}
{"conformer": "2", "shape": "differs in other angles", "energy_above_the_lowest_kcal_per_mol": 1.10}
{"conformer": "3", "shape": "differs in other angles", "energy_above_the_lowest_kcal_per_mol": 1.20}
{"conformer": "4", "shape": "differs in other angles", "energy_above_the_lowest_kcal_per_mol": 1.66}
{"conformer": "5", "shape": "differs in other angles", "energy_above_the_lowest_kcal_per_mol": 1.78}

**C1C[C@@H]2[C@@H]3CC[C@H]3NC[C@@H]2N1**

{"conformer": "1", "shape": "C2 on C3 axial; C5 on C4 equatorial; C6 on C7 equatorial; N11 on C10 equatorial", "energy_above_the_lowest_kcal_per_mol": 0.00}
{"conformer": "2", "shape": "C2 on C3 axial; C5 on C4 equatorial; C6 on C7 equatorial; N11 on C10 equatorial", "energy_above_the_lowest_kcal_per_mol": 0.28}

**C1C[C@@H]2[C@H](CNC[C@@H]2N[C@@H]2SCN[C@H]3[C@@H]4C[C@@H]4CC[C@H]32)N1**

{"conformer": "1", "shape": "C7-C8-N9-C10 146°; C8-N9-C10-S11 -68°", "energy_above_the_lowest_kcal_per_mol": 0.00}
{"conformer": "2", "shape": "C7-C8-N9-C10 158°; C8-N9-C10-S11 -80°", "energy_above_the_lowest_kcal_per_mol": 3.32}
{"conformer": "3", "shape": "C7-C8-N9-C10 56°; C8-N9-C10-S11 40°", "energy_above_the_lowest_kcal_per_mol": 3.66}
{"conformer": "4", "shape": "C7-C8-N9-C10 178°; C8-N9-C10-S11 89°", "energy_above_the_lowest_kcal_per_mol": 4.85}
{"conformer": "5", "shape": "C7-C8-N9-C10 62°; C8-N9-C10-S11 39°", "energy_above_the_lowest_kcal_per_mol": 6.11}